## Effects of one substituent (computed, isolated molecules, 298.15 K, ±0.02 eV)

### Bond dissociation enthalpy

substituent: molecule; product; bond dissociation enthalpy (eV)
phenyl: CC(C)c1cc(-c2ccccc2)on1; CC(C)c1[c]c(-c2ccccc2)on1 + [H]; 5.220
isopropyl: CC(C)c1cc(C(C)C)on1; CC(C)c1[c]c(C(C)C)on1 + [H]; 5.230
benzyl: CC(C)c1cc(Cc2ccccc2)on1; CC(C)c1[c]c(Cc2ccccc2)on1 + [H]; 5.248
acetyl: CC(=O)c1cc(C(C)C)no1; CC(=O)c1[c]c(C(C)C)no1 + [H]; 5.283
cyano: CC(C)c1cc(C#N)on1; CC(C)c1[c]c(C#N)on1 + [H]; 5.285
trifluoromethyl: CC(C)c1cc(C(F)(F)F)on1; CC(C)c1[c]c(C(F)(F)F)on1 + [H]; 5.286
fluoro: CC(C)c1cc(F)on1; CC(C)c1[c]c(F)on1 + [H]; 5.308
nitro: CC(C)c1cc([N+](=O)[O-])on1; CC(C)c1[c]c([N+](=O)[O-])on1 + [H]; 5.313

dimethylamino: CN(C)c1ccnc(S)n1; CN(C)c1[c]cnc(S)n1 + [H]; 4.911
isopropyl: CC(C)c1ccnc(S)n1; CC(C)c1[c]cnc(S)n1 + [H]; 4.983
amino: Nc1ccnc(S)n1; Nc1[c]cnc(S)n1 + [H]; 4.987
ethynyl: C#Cc1ccnc(S)n1; C#Cc1[c]cnc(S)n1 + [H]; 5.029
methoxy: COc1ccnc(S)n1; COc1[c]cnc(S)n1 + [H]; 5.058
chloro: Sc1nccc(Cl)n1; Sc1nc[c]c(Cl)n1 + [H]; 5.059
cyano: N#Cc1ccnc(S)n1; N#Cc1[c]cnc(S)n1 + [H]; 5.062
nitro: O=[N+]([O-])c1ccnc(S)n1; O=[N+]([O-])c1[c]cnc(S)n1 + [H]; 5.101

### Proton affinity

substituent: molecule; product; proton affinity (eV)
mercapto: CC(=O)C(O)S; CC(=O)C([OH2+])S; 8.186
chloromethyl: CC(=O)C(O)CCl; CC(=O)C([OH2+])CCl; 8.194
carboxy: CC(=O)C(O)C(=O)O; CC(=O)C([OH2+])C(=O)O; 8.211
methylthio: CSC(O)C(C)=O; CSC([OH2+])C(C)=O; 8.312
4-chlorophenyl: CC(=O)C(O)c1ccc(Cl)cc1; CC(=O)C([OH2+])c1ccc(Cl)cc1; 8.483
4-fluorophenyl: CC(=O)C(O)c1ccc(F)cc1; CC(=O)C([OH2+])c1ccc(F)cc1; 8.495
benzyl: CC(=O)C(O)Cc1ccccc1; CC(=O)C([OH2+])Cc1ccccc1; 8.704
carboxymethyl: CC(=O)C(O)CC(=O)O; CC(=O)C([OH2+])CC(=O)O; 8.708